A distorted molecule: calculated positions (Å) and forces (eV/Å, ±0.009); atoms in the order of the SMILES, hydrogens last

C/C=C/C=C/CC(C)=O:

Energy above the relaxed shape: 1.27 eV

atom  x (Å)  y (Å)  z (Å)  Fx (eV/Å)  Fy (eV/Å)  Fz (eV/Å)
C1    -0.27  0.89   4.00   -5.49      0.26       -2.40
C2    -0.29  0.01   2.74   1.12       2.01       4.26
C3    -0.55  0.47   1.58   -1.49      2.44       -2.78
C4    -0.46  -0.28  0.38   1.82       -4.57      0.61
C5    -0.79  0.08   -0.82  -1.62      2.42       -3.38
C6    -0.75  -0.69  -2.13  3.85       -2.18      1.71
C7    0.35   -0.11  -3.07  -1.09      -0.65      1.62
C8    1.77   -0.45  -2.77  0.80       2.29       -0.59
O9    0.01   0.59   -3.98  -0.08      0.90       -1.30
H10   -0.74  1.92   3.81   1.04       -1.33      0.02
H11   -0.98  0.46   4.71   0.15       -0.13      0.14
H12   0.61   0.96   4.48   3.67       0.31       1.54
H13   0.15   -0.90  2.83   0.82       -2.61      0.36
H14   -0.93  1.49   1.49   0.16       -0.34      -0.15
H15   -0.04  -1.41  0.40   -0.94      2.54       0.45
H16   -1.19  1.13   -1.00  0.44       -1.14      0.38
H17   -0.42  -1.81  -1.96  -0.62      1.89       0.04
H18   -1.64  -0.73  -2.64  -2.09      0.31       -1.07
H19   2.00   -0.35  -1.72  -0.06      0.19       0.42
H20   1.94   -1.45  -3.01  0.33       -1.85      -0.57
H21   2.45   0.21   -3.37  -0.72      -0.74      0.68